# Computed enthalpies of homolysis (isolated molecules, 298.15 K, machine-learned potential, ±2 kJ/mol)

## CC(C)c1cccc(CCC2CC2)c1

| bond | radicals formed | enthalpy of homolysis (kJ/mol) |
| --- | --- | --- |
| C-C | [CH3] (methyl radical) + C[CH]c1cccc(CCC2CC2)c1 | 320.9 |
| C-C | C[CH]C (isopropyl radical) + [c]1cccc(CCC2CC2)c1 | 421.3 |
| C-C | CC(C)c1c[c]ccc1 + [CH2]CC1CC1 | 431.3 |
| C-C | [CH2]c1cccc(C(C)C)c1 + [CH2]C1CC1 | 313.6 |
| C-C | [CH2]Cc1cccc(C(C)C)c1 + [CH]1CC1 | 415.7 |
| C-H | [CH2]C(C)c1cccc(CCC2CC2)c1 + [H] (hydrogen atom) | 424.9 |
| C-H | C[C](C)c1cccc(CCC2CC2)c1 + [H] (hydrogen atom) | 364.4 |
| C-H | CC(C)c1[c]ccc(CCC2CC2)c1 + [H] (hydrogen atom) | 470.1 |
| C-H | CC(C)c1c[c]cc(CCC2CC2)c1 + [H] (hydrogen atom) | 469.6 |
| C-H | CC(C)c1cc[c]c(CCC2CC2)c1 + [H] (hydrogen atom) | 471.5 |
| C-H | CC(C)c1cccc([CH]CC2CC2)c1 + [H] (hydrogen atom) | 371.1 |
| C-H | CC(C)c1cccc(C[CH]C2CC2)c1 + [H] (hydrogen atom) | 407.0 |
| C-H | CC(C)c1cccc(CC[C]2CC2)c1 + [H] (hydrogen atom) | 445.2 |
| C-H | CC(C)c1cccc(CCC2[CH]C2)c1 + [H] (hydrogen atom) | 454.7 |
| C-H | CC(C)c1[c]c(CCC2CC2)ccc1 + [H] (hydrogen atom) | 468.0 |

## CC(C)c1cccc(CCC=O)c1

| bond | radicals formed | enthalpy of homolysis (kJ/mol) |
| --- | --- | --- |
| C-C | [CH3] (methyl radical) + C[CH]c1cccc(CCC=O)c1 | 320.6 |
| C-C | C[CH]C (isopropyl radical) + O=CCCc1c[c]ccc1 | 422.0 |
| C-C | CC(C)c1c[c]ccc1 + [CH2]CC=O | 429.3 |
| C-C | [CH2]c1cccc(C(C)C)c1 + [CH2]C=O | 296.8 |
| C-C | [CH2]Cc1cccc(C(C)C)c1 + [CH]=O (formyl radical) | 353.2 |
| C-H | [CH2]C(C)c1cccc(CCC=O)c1 + [H] (hydrogen atom) | 425.5 |
| C-H | C[C](C)c1cccc(CCC=O)c1 + [H] (hydrogen atom) | 364.1 |
| C-H | CC(C)c1[c]ccc(CCC=O)c1 + [H] (hydrogen atom) | 470.3 |
| C-H | CC(C)c1c[c]cc(CCC=O)c1 + [H] (hydrogen atom) | 469.7 |
| C-H | CC(C)c1cc[c]c(CCC=O)c1 + [H] (hydrogen atom) | 470.5 |
| C-H | CC(C)c1cccc([CH]CC=O)c1 + [H] (hydrogen atom) | 368.4 |
| C-H | CC(C)c1cccc(C[CH]C=O)c1 + [H] (hydrogen atom) | 377.9 |
| C-H | CC(C)c1cccc(CC[C]=O)c1 + [H] (hydrogen atom) | 373.0 |
| C-H | CC(C)c1[c]c(CCC=O)ccc1 + [H] (hydrogen atom) | 468.0 |